Reaction energies, computed (isolated molecules, 298.15 K, from a machine-learned potential, ±1.8 kJ/mol)

| reaction | heat of reaction (kJ/mol) |
| --- | --- |
| N#CCC=S + methane, C = hydrogen cyanide, C#N + CCC=S | 25 |
| N#CCC=S + chlorine, ClCl = N#CC(Cl)C=S + hydrogen chloride, Cl | -92 |
| N#CCC=S + methane, C = C=S + CCC#N | 17 |
| N#CCC=S + water, O = NC(=O)CC=S | -82 |